**Isomers, calculated (gas phase, 298.15 K)**

**C13H20BN3O4S3 (±0.3 kcal/mol)**

isomer: relative enthalpy (kcal/mol)
- CS(=O)(=O)[C@@H](S[C@@H]1C[C@H]2NCCC[C@@H]2S1)c1nnccc1B(O)O: 9.2
- CS(=O)(=O)[C@@H](S[C@@H]1C[C@@H]2NCCC[C@H]2S1)c1nnccc1B(O)O: 5.5
- CS(=O)(=O)[C@@H](S[C@@H]1C[C@H]2NCCC[C@H]2S1)c1nnccc1B(O)O: 5.0
- CS(=O)(=O)[C@@H](S[C@@H]1C[C@@H]2NCCC[C@@H]2S1)c1nnccc1B(O)O: 0.0

**C14H14S (±0.7 kcal/mol)**

- Cc1ccc(C/C=C/c2cccs2)cc1: 15.9
- c1ccc(CSCc2ccccc2)cc1: 3.7
- CSc1ccc(-c2ccc(C)cc2)cc1: 0.0

**C5H9BO4 (±0.2 kcal/mol)**

- O=C(O)C[C@@H]1C[C@H]1B(O)O: 0.5
- O=C(O)C[C@@H]1C[C@@H]1B(O)O: 0.0

**C10H10N2S (±0.6 kcal/mol)**

- c1cncc(CCc2ccns2)c1: 19.0
- Nc1nc(Cc2ccccc2)cs1: 7.2
- CSc1ncnc2c(C)cccc12: 2.2
- c1nc2c3c(cnc2s1)CCCC3: 0.0

**C9H10BF3O (±0.6 kcal/mol)**

- COc1ccc(CBC(F)(F)F)cc1: 50.1
- FC(F)(F)OCBCc1ccccc1: 37.4
- FC(F)(F)OBCCc1ccccc1: 0.0

**C10H11NO (±0.2 kcal/mol)**

- CC(=O)/N=C\c1ccc(C)cc1: 3.3
- CC(=O)/N=C/c1ccc(C)cc1: 0.0

**C8H15N (±0.4 kcal/mol)**

- C/C=C(\C1CC1)N(C)C: 37.8
- CC(C)/C=C(\N)C1CC1: 22.1
- CC1=CCC[C@@H]1N(C)C: 15.3
- C[C@@H]1CCC=C1N(C)C: 12.7
- CCC1=CCC[C@@H]1CN: 5.7
- CC(C)[C@@H]1CCC=C1N: 0.0

**C6H7F3O (±0.5 kcal/mol)**

- CC[C@@H]1C=C1OC(F)(F)F: 51.3
- CO[C@@H]1C=C(C(F)(F)F)C1: 35.0
- CCC=C=COC(F)(F)F: 30.8
- C=CCO/C=C/C(F)(F)F: 24.3
- C=C(OC(F)(F)F)C1CC1: 22.2
- C=CCCC(=O)C(F)(F)F: 9.9
- O=C[C@@H]1CC[C@H]1C(F)(F)F: 8.0
- CCCC(=C=O)C(F)(F)F: 7.2
- C[C@@H](C=O)/C=C/C(F)(F)F: 6.6
- C=CCC(=O)CC(F)(F)F: 3.3
- CC(=O)[C@@H]1C[C@H]1C(F)(F)F: 1.3
- FC(F)(F)OC1=CCCC1: 0.0